# Conformers, computed (isolated molecules, atoms numbered as in the SMILES, hydrogens last, ±0.004 eV)

## CC/C=C\CCC(C)=O

conformer: shape, energy above the lowest (eV)
1: C1-C2-C3-C4 121°; C3-C4-C5-C6 -107°; C4-C5-C6-C7 67°; C5-C6-C7-C8 -124°, 0.000
2: C1-C2-C3-C4 -116°; C3-C4-C5-C6 -106°; C4-C5-C6-C7 66°; C5-C6-C7-C8 -124°, 0.020
3: C1-C2-C3-C4 -113°; C3-C4-C5-C6 -102°; C4-C5-C6-C7 -67°; C5-C6-C7-C8 169°, 0.028
4: C1-C2-C3-C4 -129°; C3-C4-C5-C6 128°; C4-C5-C6-C7 -59°; C5-C6-C7-C8 -53°, 0.050
5: C1-C2-C3-C4 114°; C3-C4-C5-C6 -108°; C4-C5-C6-C7 -177°; C5-C6-C7-C8 -88°, 0.075

## CO[C@H](N(C)CP(C)C)[C@](C)(CBr)n1nnc(C(F)(F)F)n1

1: C1-O2-C3-N4 -74°; O2-C3-N4-C5 106°; C3-N4-C6-P7 -156°; N4-C6-P7-C8 81°; O2-C3-C10-C11 61°, 0.000
2: C1-O2-C3-N4 -85°; O2-C3-N4-C5 -18°; C3-N4-C6-P7 -72°; N4-C6-P7-C8 -163°; O2-C3-C10-C11 68°, 0.092
3: C1-O2-C3-N4 -70°; O2-C3-N4-C5 105°; C3-N4-C6-P7 -137°; N4-C6-P7-C8 19°; O2-C3-C10-C11 63°, 0.119
4: C1-O2-C3-N4 -64°; O2-C3-N4-C5 103°; C3-N4-C6-P7 -129°; N4-C6-P7-C8 -100°; O2-C3-C10-C11 -74°, 0.129
5: C1-O2-C3-N4 -115°; O2-C3-N4-C5 50°; C3-N4-C6-P7 -64°; N4-C6-P7-C8 165°; O2-C3-C10-C11 79°, 0.191

## c1cc(CCCn2cc3c(n2)CCC3)cnn1

1: C2-C3-C4-C5 -51°; C3-C4-C5-C6 -67°; C4-C5-C6-N7 68°; C5-C6-N7-C8 -110°, 0.000
2: C2-C3-C4-C5 -56°; C3-C4-C5-C6 -79°; C4-C5-C6-N7 54°; C5-C6-N7-C8 69°, 0.008
3: C2-C3-C4-C5 -96°; C3-C4-C5-C6 68°; C4-C5-C6-N7 64°; C5-C6-N7-C8 81°, 0.024
4: C2-C3-C4-C5 -65°; C3-C4-C5-C6 -59°; C4-C5-C6-N7 -55°; C5-C6-N7-C8 124°, 0.040
5: C2-C3-C4-C5 114°; C3-C4-C5-C6 -58°; C4-C5-C6-N7 -54°; C5-C6-N7-C8 126°, 0.042

## C#CCC[C@H](C(=O)O)P(C)C

1: C2-C3-C4-C5 -60°; C3-C4-C5-C6 -64°; C4-C5-C6-O7 -34°; C5-C6-O8-H18 179°; C4-C5-P9-C10 74°, 0.000
2: C2-C3-C4-C5 -178°; C3-C4-C5-C6 -66°; C4-C5-C6-O7 -39°; C5-C6-O8-H18 178°; C4-C5-P9-C10 65°, 0.027
3: C2-C3-C4-C5 -60°; C3-C4-C5-C6 -63°; C4-C5-C6-O7 154°; C5-C6-O8-H18 -177°; C4-C5-P9-C10 87°, 0.041
4: C2-C3-C4-C5 -62°; C3-C4-C5-C6 -66°; C4-C5-C6-O7 -31°; C5-C6-O8-H18 179°; C4-C5-P9-C10 -177°, 0.069
5: C2-C3-C4-C5 -179°; C3-C4-C5-C6 -163°; C4-C5-C6-O7 154°; C5-C6-O8-H18 -178°; C4-C5-P9-C10 -170°, 0.084

## C=C(C)C[C@](O)(Cl)C#N

1: C1-C2-C4-C5 -85°; C2-C4-C5-O6 54°; C4-C5-O6-H17 -44°, 0.000
2: C1-C2-C4-C5 -93°; C2-C4-C5-O6 -61°; C4-C5-O6-H17 178°, 0.001
3: C1-C2-C4-C5 115°; C2-C4-C5-O6 67°; C4-C5-O6-H17 178°, 0.039
4: C1-C2-C4-C5 8°; C2-C4-C5-O6 -65°; C4-C5-O6-H17 -178°, 0.070
5: C1-C2-C4-C5 2°; C2-C4-C5-O6 -178°; C4-C5-O6-H17 180°, 0.077

## C=CCC(=O)OC(=O)Cc1ccc([N+](=O)[O-])cc1

1: C1-C2-C3-C4 114°; C2-C3-C4-O5 -119°; C3-C4-O6-C7 -165°; C4-O6-C7-O8 -141°; O6-C7-C9-C10 39°, 0.000
2: C1-C2-C3-C4 119°; C2-C3-C4-O5 130°; C3-C4-O6-C7 -49°; C4-O6-C7-O8 -12°; O6-C7-C9-C10 -80°, 0.025
3: C1-C2-C3-C4 -130°; C2-C3-C4-O5 -10°; C3-C4-O6-C7 164°; C4-O6-C7-O8 140°; O6-C7-C9-C10 -40°, 0.054
4: C1-C2-C3-C4 -129°; C2-C3-C4-O5 -7°; C3-C4-O6-C7 162°; C4-O6-C7-O8 142°; O6-C7-C9-C10 -40°, 0.054
5: C1-C2-C3-C4 116°; C2-C3-C4-O5 134°; C3-C4-O6-C7 -48°; C4-O6-C7-O8 -18°; O6-C7-C9-C10 -173°, 0.071